Calculated positions (Å), relaxed molecules. Atoms in the order of the SMILES, hydrogens last

Positions:
C1 0.40 2.38 -1.59
O2 0.64 2.53 -0.21
C3 -0.18 1.68 0.57
C4 0.17 0.22 0.41
C5 1.61 -0.10 0.69
C6 -0.78 -0.65 0.05
C7 -0.65 -2.13 -0.11
N8 -1.65 -2.80 0.72
H9 0.65 1.37 -1.93
H10 -0.65 2.58 -1.83
H11 1.04 3.10 -2.10
H12 -1.23 1.84 0.33
H13 -0.01 1.99 1.61
H14 1.82 -1.17 0.63
H15 1.89 0.25 1.68
H16 2.25 0.41 -0.02
H17 -1.78 -0.26 -0.12
H18 -0.88 -2.39 -1.15
H19 0.37 -2.45 0.08
H20 -1.61 -3.80 0.58
H21 -1.45 -2.63 1.70

SMILES: COC/C(C)=C/CN

Positions:
C1 0.66 3.10 3.98
C2 0.55 2.48 2.62
C3 1.01 3.13 1.48
C4 0.92 2.54 0.23
C5 0.37 1.27 0.07
C6 0.30 0.61 -1.28
C7 -0.97 -0.15 -1.63
C8 -0.31 -1.32 -1.79
N9 -0.65 -2.58 -2.23
C10 -2.08 -2.80 -2.36
C11 0.07 -3.68 -1.62
C12 1.04 -0.77 -1.43
C13 -0.09 0.61 1.22
C14 0.00 1.20 2.47
H15 1.40 2.59 4.60
H16 -0.29 3.06 4.51
H17 0.96 4.15 3.91
H18 1.43 4.13 1.57
H19 1.28 3.07 -0.65
H20 0.62 1.32 -2.04
H21 -1.99 0.16 -1.75
H22 -2.51 -2.01 -2.97
H23 -2.59 -2.81 -1.39
H24 -2.25 -3.75 -2.86
H25 1.13 -3.45 -1.60
H26 -0.08 -4.58 -2.21
H27 -0.27 -3.88 -0.59
H28 1.47 -1.13 -0.49
H29 1.79 -0.80 -2.22
H30 -0.54 -0.37 1.12
H31 -0.36 0.67 3.34

SMILES: Cc1ccc([C@@H]2C=C(N(C)C)C2)cc1